# Conformers, computed (isolated molecules, atoms numbered as in the SMILES, hydrogens last, machine-learned potential, ±0.004 eV)

## CC(=O)N[C@@H]1CCCCS[C@@H]1N[C@@]1(NCc2ccnnc2)C[C@H]1Cl

conformer	shape	relative energy (eV)
1	C1-C2-N4-C5 176°; C2-N4-C5-C6 -97°; S10-C11-N12-C13 -85°; C11-N12-C13-N14 -90°; N12-C13-N14-C15 -47°; hydrogen bond N14-H···O3 2.14 Å	0.000
2	C1-C2-N4-C5 -165°; C2-N4-C5-C6 -143°; S10-C11-N12-C13 61°; C11-N12-C13-N14 39°; N12-C13-N14-C15 58°; hydrogen bond N12-H···O3 2.26 Å	0.042
3	C1-C2-N4-C5 174°; C2-N4-C5-C6 -84°; S10-C11-N12-C13 87°; C11-N12-C13-N14 -87°; N12-C13-N14-C15 -54°	0.138
4	C1-C2-N4-C5 -175°; C2-N4-C5-C6 -101°; S10-C11-N12-C13 175°; C11-N12-C13-N14 -40°; N12-C13-N14-C15 -72°	0.140
5	C1-C2-N4-C5 -178°; C2-N4-C5-C6 -74°; S10-C11-N12-C13 70°; C11-N12-C13-N14 -97°; N12-C13-N14-C15 -55°	0.169

## CC(=O)N[C@@H]1CCCCS[C@@H]1N[C@]1(NCc2ccnnc2)C[C@H]1Cl

conformer	shape	relative energy (eV)
1	C1-C2-N4-C5 177°; C2-N4-C5-C6 -161°; S10-C11-N12-C13 75°; C11-N12-C13-N14 -176°; N12-C13-N14-C15 -94°	0.000
2	C1-C2-N4-C5 175°; C2-N4-C5-C6 -75°; S10-C11-N12-C13 79°; C11-N12-C13-N14 -63°; N12-C13-N14-C15 -64°	0.038
3	C1-C2-N4-C5 -178°; C2-N4-C5-C6 -159°; S10-C11-N12-C13 86°; C11-N12-C13-N14 59°; N12-C13-N14-C15 -123°	0.065
4	C1-C2-N4-C5 -174°; C2-N4-C5-C6 48°; S10-C11-N12-C13 79°; C11-N12-C13-N14 52°; N12-C13-N14-C15 58°; hydrogen bond N12-H···O3 1.95 Å	0.069
5	C1-C2-N4-C5 176°; C2-N4-C5-C6 -77°; S10-C11-N12-C13 67°; C11-N12-C13-N14 63°; N12-C13-N14-C15 44°	0.160

## CC(=O)N[C@@H]1CCCCSC[C@H]1N

conformer	shape	relative energy (eV)
1	C1-C2-N4-C5 -169°; C2-N4-C5-C6 -73°; C11-C12-N13-H30 61°	0.000
2	C1-C2-N4-C5 170°; C2-N4-C5-C6 65°; C11-C12-N13-H30 48°	0.002
3	C1-C2-N4-C5 -171°; C2-N4-C5-C6 -153°; C11-C12-N13-H30 61°	0.029
4	C1-C2-N4-C5 169°; C2-N4-C5-C6 61°; C11-C12-N13-H30 52°	0.063

## CC(=O)N[C@@H]1CCCN[C@@H](C(N)=O)[C@@H]2C[C@H](O)C[C@H]21

conformer	shape	relative energy (eV)
1	C1-C2-N4-C5 178°; C2-N4-C5-C6 -82°; N9-C10-C11-N12 -47°; C10-C11-N12-H33 173°; C15-C16-O17-H39 -178°	0.000
2	C1-C2-N4-C5 179°; C2-N4-C5-C6 -131°; N9-C10-C11-N12 127°; C10-C11-N12-H33 12°; C15-C16-O17-H39 -171°	0.069
3	C1-C2-N4-C5 -179°; C2-N4-C5-C6 -138°; N9-C10-C11-N12 -40°; C10-C11-N12-H33 15°; C15-C16-O17-H39 -177°	0.168
4	C1-C2-N4-C5 177°; C2-N4-C5-C6 -74°; N9-C10-C11-N12 -42°; C10-C11-N12-H33 174°; C15-C16-O17-H39 180°	0.174
5	C1-C2-N4-C5 177°; C2-N4-C5-C6 -81°; N9-C10-C11-N12 172°; C10-C11-N12-H33 169°; C15-C16-O17-H39 77°	0.209

## CC(=O)N[C@@H]1CCCN[C@@H](/C=N/OC(F)F)C1

conformer	shape	relative energy (eV)
1	C1-C2-N4-C5 175°; C2-N4-C5-C6 -98°; N9-C10-C11-N12 -2°; C11-N12-O13-C14 171°; N12-O13-C14-F15 164°; hydrogen bond N4-H···N9 2.28 Å	0.000
2	C1-C2-N4-C5 -175°; C2-N4-C5-C6 72°; N9-C10-C11-N12 -4°; C11-N12-O13-C14 172°; N12-O13-C14-F15 -82°	0.116
3	C1-C2-N4-C5 -178°; C2-N4-C5-C6 -159°; N9-C10-C11-N12 -123°; C11-N12-O13-C14 172°; N12-O13-C14-F15 163°	0.184
4	C1-C2-N4-C5 -176°; C2-N4-C5-C6 -73°; N9-C10-C11-N12 133°; C11-N12-O13-C14 179°; N12-O13-C14-F15 -60°	0.190
5	C1-C2-N4-C5 -179°; C2-N4-C5-C6 -81°; N9-C10-C11-N12 144°; C11-N12-O13-C14 -172°; N12-O13-C14-F15 81°	0.208

## CC(=O)N[C@@H]1CCCN[C@@H](/C=N\OC(F)F)C1

conformer	shape	relative energy (eV)
1	C1-C2-N4-C5 178°; C2-N4-C5-C6 -78°; N9-C10-C11-N12 -156°; C11-N12-O13-C14 169°; N12-O13-C14-F15 157°	0.000
2	C1-C2-N4-C5 -179°; C2-N4-C5-C6 -153°; N9-C10-C11-N12 -59°; C11-N12-O13-C14 170°; N12-O13-C14-F15 159°	0.007
3	C1-C2-N4-C5 178°; C2-N4-C5-C6 -78°; N9-C10-C11-N12 -160°; C11-N12-O13-C14 -171°; N12-O13-C14-F15 -159°	0.009
4	C1-C2-N4-C5 179°; C2-N4-C5-C6 -75°; N9-C10-C11-N12 -72°; C11-N12-O13-C14 172°; N12-O13-C14-F15 -84°	0.023
5	C1-C2-N4-C5 -175°; C2-N4-C5-C6 -152°; N9-C10-C11-N12 -155°; C11-N12-O13-C14 169°; N12-O13-C14-F15 -85°	0.030